**Computed tautomers (gas phase, 298.15 K, machine-learned potential, ±0.6 kcal/mol)**

tautomer A: tautomer B; ΔH (A to B) (kcal/mol); ΔG (A to B) (kcal/mol); B at equilibrium (%)
- CCCC(=O)NCc1ccc(N)cc1: CCC=C(O)NCc1ccc(N)cc1; 25.7; 25.3; <1
- CCCC(=O)NCc1ccc(N)cc1: CCCC(O)=NCc1ccc(N)cc1; 13.5; 13.9; <1